Conformers of COC(=O)[C@@H]1C[C@@H]2[C@H](SC)CCS[C@@]21F, computed (isolated molecules, atoms numbered as in the SMILES, hydrogens last, ±0.4 kJ/mol)

| conformer | shape | energy above the lowest (kJ/mol) |
| --- | --- | --- |
| 1 | C1-O2-C3-O4 4°; O2-C3-C5-C6 162°; C7-C8-S9-C10 61° | 0.00 |
| 2 | C1-O2-C3-O4 3°; O2-C3-C5-C6 162°; C7-C8-S9-C10 164°; C6 on C7 axial; S9 on C8 equatorial; F15 on C14 axial; C5 on C14 axial | 1.19 |
| 3 | C1-O2-C3-O4 3°; O2-C3-C5-C6 162°; C7-C8-S9-C10 -79°; C6 on C7 axial; S9 on C8 equatorial; F15 on C14 axial; C5 on C14 axial | 3.38 |
| 4 | C1-O2-C3-O4 0°; O2-C3-C5-C6 -28°; C7-C8-S9-C10 162°; C6 on C7 axial; S9 on C8 equatorial; F15 on C14 axial; C5 on C14 axial | 5.38 |
| 5 | C1-O2-C3-O4 0°; O2-C3-C5-C6 -24°; C7-C8-S9-C10 -76°; C6 on C7 axial; S9 on C8 equatorial; F15 on C14 axial; C5 on C14 axial | 8.38 |